Geometry of c1ccc(O[C@H]2CN2c2ccncc2)cc1, C13H12N2O, computed (isolated molecules, Å, at the energy minimum)

28
c1ccc(O[C@H]2CN2c2ccncc2)cc1 C13H12N2O
C -1.22 -3.74 -0.86
C -2.12 -3.50 0.16
C -1.85 -2.51 1.11
C -0.67 -1.79 1.02
O -0.42 -0.84 2.00
C -0.33 0.45 1.53
C 0.47 1.42 2.30
N 0.94 0.90 1.01
C 0.95 1.76 -0.11
C 1.60 2.99 -0.07
C 1.64 3.76 -1.22
N 1.08 3.40 -2.39
C 0.46 2.22 -2.41
C 0.37 1.36 -1.31
C 0.25 -2.03 0.01
C -0.04 -3.01 -0.94
H -1.43 -4.50 -1.60
H -3.03 -4.07 0.23
H -2.54 -2.30 1.92
H -1.22 0.80 1.01
H 0.13 2.45 2.33
H 1.03 1.06 3.15
H 2.07 3.33 0.84
H 2.14 4.72 -1.21
H 0.02 1.93 -3.35
H -0.14 0.41 -1.40
H 1.17 -1.47 -0.02
H 0.67 -3.20 -1.73

Rotational constants (GHz): 1.092, 0.315, 0.261